Enthalpies of homolysis of OCCc1ccsc1 (calculated, isolated molecules, 298.15 K, ±0.02 eV)

bond,radicals formed,enthalpy of homolysis (eV)
C-C,[CH2]O + [CH2]c1ccsc1,3.280
C-H,OC[CH]c1ccsc1 + [H],3.871
C-O,[OH] + [CH2]Cc1ccsc1,4.127
C-H,O[CH]Cc1ccsc1 + [H],4.149
O-H,[O]CCc1ccsc1 + [H],4.586
C-C,[CH2]CO + [c]1ccsc1,4.616
C-H,OCCc1[c]csc1 + [H],5.002
C-H,OCCc1c[c]sc1 + [H],5.105
C-H,OCCc1[c]scc1 + [H],5.110